## Calculated conformers (isolated molecules, atoms numbered as in the SMILES, hydrogens last, ±0.004 eV)

### FCCCOc1ccccc1

| conformer | shape | ΔE (eV) |
| --- | --- | --- |
| 1 | F1-C2-C3-C4 -64°; C2-C3-C4-O5 -66°; C3-C4-O5-C6 179°; C4-O5-C6-C7 -1° | 0.000 |
| 2 | F1-C2-C3-C4 -175°; C2-C3-C4-O5 -61°; C3-C4-O5-C6 179°; C4-O5-C6-C7 -179° | 0.035 |
| 3 | F1-C2-C3-C4 -60°; C2-C3-C4-O5 -176°; C3-C4-O5-C6 -179°; C4-O5-C6-C7 -179° | 0.036 |
| 4 | F1-C2-C3-C4 63°; C2-C3-C4-O5 63°; C3-C4-O5-C6 79°; C4-O5-C6-C7 2° | 0.047 |
| 5 | F1-C2-C3-C4 64°; C2-C3-C4-O5 -177°; C3-C4-O5-C6 79°; C4-O5-C6-C7 2° | 0.070 |

### FCCCS

| conformer | shape | ΔE (eV) |
| --- | --- | --- |
| 1 | F1-C2-C3-C4 -57°; C2-C3-C4-S5 -63°; C3-C4-S5-H12 79° | 0.000 |
| 2 | F1-C2-C3-C4 -62°; C2-C3-C4-S5 -65°; C3-C4-S5-H12 -68° | 0.002 |
| 3 | F1-C2-C3-C4 -62°; C2-C3-C4-S5 178°; C3-C4-S5-H12 64° | 0.021 |
| 4 | F1-C2-C3-C4 -63°; C2-C3-C4-S5 -69°; C3-C4-S5-H12 173° | 0.044 |
| 5 | F1-C2-C3-C4 61°; C2-C3-C4-S5 178°; C3-C4-S5-H12 176° | 0.047 |

12
FCCCS conformer 1, 0.000 eV
F 1.683 -0.145 1.045
C 0.435 -0.762 1.009
C -0.098 -0.746 -0.401
C -0.193 0.652 -0.996
S -1.332 1.767 -0.127
H -0.218 -0.214 1.687
H 0.562 -1.779 1.375
H -1.083 -1.215 -0.393
H 0.554 -1.352 -1.033
H 0.787 1.120 -1.041
H -0.579 0.597 -2.012
H -0.517 2.076 0.887

12
FCCCS conformer 2, 0.002 eV
F 0.368 1.820 -1.194
C -0.582 1.274 -0.334
C 0.103 0.339 0.631
C 0.775 -0.843 -0.054
S -0.376 -1.982 -0.874
H -1.313 0.749 -0.947
H -1.062 2.099 0.188
H -0.637 -0.016 1.352
H 0.856 0.902 1.187
H 1.433 -0.491 -0.847
H 1.382 -1.405 0.652
H -0.948 -2.447 0.242

12
FCCCS conformer 3, 0.021 eV
F -1.538 -1.347 1.007
C -1.424 -0.622 -0.174
C 0.031 -0.336 -0.457
C 0.663 0.508 0.637
S 2.427 0.832 0.380
H -1.876 -1.216 -0.967
H -1.994 0.298 -0.044
H 0.095 0.183 -1.417
H 0.576 -1.275 -0.560
H 0.611 -0.016 1.589
H 0.136 1.454 0.755
H 2.292 1.537 -0.748

12
FCCCS conformer 4, 0.044 eV
F -0.932 -1.940 0.113
C -1.135 -0.752 -0.581
C 0.194 -0.073 -0.809
C 0.898 0.324 0.481
S -0.019 1.680 1.277
H -1.807 -0.139 0.018
H -1.614 -1.003 -1.526
H 0.031 0.806 -1.436
H 0.839 -0.754 -1.366
H 0.944 -0.527 1.156
H 1.908 0.662 0.265
H 0.692 1.714 2.407

### FCCCc1ccc(Cl)cc1

| conformer | shape | ΔE (eV) |
| --- | --- | --- |
| 1 | F1-C2-C3-C4 60°; C2-C3-C4-C5 62°; C3-C4-C5-C6 -100° | 0.000 |
| 2 | F1-C2-C3-C4 -62°; C2-C3-C4-C5 -179°; C3-C4-C5-C6 92° | 0.026 |
| 3 | F1-C2-C3-C4 -178°; C2-C3-C4-C5 -63°; C3-C4-C5-C6 109° | 0.051 |
| 4 | F1-C2-C3-C4 -69°; C2-C3-C4-C5 74°; C3-C4-C5-C6 77° | 0.112 |

### Fc1ccc(CC[SiH3])cc1

| conformer | shape | ΔE (eV) |
| --- | --- | --- |
| 1 | C4-C5-C6-C7 89°; C5-C6-C7-Si8 180° | 0.000 |
| 2 | C4-C5-C6-C7 103°; C5-C6-C7-Si8 -59° | 0.004 |
| 3 | C4-C5-C6-C7 -179°; C5-C6-C7-Si8 180° | 0.036 |

### N#CCCB(O)O

| conformer | shape | ΔE (eV) |
| --- | --- | --- |
| 1 | C2-C3-C4-B5 58°; C3-C4-B5-O6 139°; C4-B5-O6-H12 177°; C4-B5-O7-H13 -1° | 0.000 |
| 2 | C2-C3-C4-B5 -179°; C3-C4-B5-O6 -179°; C4-B5-O6-H12 0°; C4-B5-O7-H13 180° | 0.031 |
| 3 | C2-C3-C4-B5 65°; C3-C4-B5-O6 23°; C4-B5-O6-H12 -179°; C4-B5-O7-H13 -178° | 0.142 |

13
N#CCCB(O)O conformer 1, 0.000 eV
N 1.463 0.466 2.361
C 1.409 -0.098 1.352
C 1.238 -0.763 0.061
C -0.242 -0.816 -0.350
B -0.991 0.576 -0.474
O -1.842 0.726 -1.525
O -0.864 1.615 0.395
H 1.829 -0.217 -0.674
H 1.660 -1.763 0.138
H -0.316 -1.340 -1.302
H -0.782 -1.428 0.378
H -2.285 1.578 -1.499
H -0.277 1.464 1.140

13
N#CCCB(O)O conformer 2, 0.031 eV
N -2.789 -1.528 -1.750
C -1.758 -1.078 -1.482
C -0.466 -0.499 -1.112
C -0.427 -0.067 0.357
B 0.947 0.581 0.780
O 1.207 1.027 2.044
O 1.924 0.708 -0.156
H 0.311 -1.233 -1.316
H -0.271 0.350 -1.765
H -1.237 0.640 0.551
H -0.636 -0.929 0.996
H 0.478 0.912 2.653
H 2.717 1.116 0.200

13
N#CCCB(O)O conformer 3, 0.142 eV
N -2.837 -0.312 -0.791
C -1.854 -0.800 -0.427
C -0.584 -1.388 0.004
C 0.610 -0.551 -0.467
B 0.682 0.886 0.173
O 0.035 1.082 1.359
O 1.410 1.838 -0.476
H -0.601 -1.453 1.091
H -0.536 -2.403 -0.389
H 1.528 -1.083 -0.203
H 0.611 -0.473 -1.554
H 0.079 1.967 1.721
H 1.457 2.690 -0.042

### N#CCCCC=O

| conformer | shape | ΔE (eV) |
| --- | --- | --- |
| 1 | C2-C3-C4-C5 -59°; C3-C4-C5-C6 -68°; C4-C5-C6-O7 -3° | 0.000 |
| 2 | C2-C3-C4-C5 60°; C3-C4-C5-C6 178°; C4-C5-C6-O7 -1° | 0.040 |
| 3 | C2-C3-C4-C5 176°; C3-C4-C5-C6 69°; C4-C5-C6-O7 2° | 0.052 |
| 4 | C2-C3-C4-C5 180°; C3-C4-C5-C6 180°; C4-C5-C6-O7 0° | 0.084 |
| 5 | C2-C3-C4-C5 -62°; C3-C4-C5-C6 177°; C4-C5-C6-O7 115° | 0.100 |

14
N#CCCCC=O conformer 1, 0.000 eV
N 0.086 1.803 -2.427
C 0.326 0.796 -1.910
C 0.582 -0.464 -1.212
C -0.528 -0.784 -0.206
C -0.702 0.293 0.851
C 0.451 0.398 1.810
O 1.410 -0.336 1.799
H 0.660 -1.257 -1.954
H 1.542 -0.391 -0.702
H -1.468 -0.918 -0.741
H -0.280 -1.729 0.274
H -1.596 0.107 1.454
H -0.856 1.279 0.401
H 0.373 1.202 2.561

14
N#CCCCC=O conformer 2, 0.040 eV
N -1.993 1.296 2.058
C -1.667 1.194 0.954
C -1.213 1.028 -0.428
C 0.218 0.493 -0.494
C 0.359 -0.859 0.179
C 1.747 -1.426 0.084
O 2.662 -0.880 -0.482
H -1.286 1.992 -0.930
H -1.901 0.347 -0.929
H 0.900 1.205 -0.030
H 0.512 0.416 -1.540
H -0.325 -1.596 -0.257
H 0.093 -0.807 1.240
H 1.895 -2.404 0.574

14
N#CCCCC=O conformer 3, 0.052 eV
N -2.872 -0.065 2.275
C -1.922 -0.307 1.663
C -0.712 -0.575 0.887
C -0.167 0.701 0.241
C 1.138 0.454 -0.495
C 1.002 -0.389 -1.733
O -0.045 -0.822 -2.148
H 0.030 -1.012 1.557
H -0.949 -1.312 0.122
H -0.911 1.091 -0.452
H -0.010 1.454 1.012
H 1.882 -0.023 0.152
H 1.592 1.399 -0.808
H 1.944 -0.594 -2.272

14
N#CCCCC=O conformer 4, 0.084 eV
N -3.060 1.600 1.459
C -2.305 0.789 1.130
C -1.333 -0.217 0.703
C -0.117 0.417 0.028
C 0.880 -0.642 -0.403
C 2.097 -0.071 -1.077
O 2.273 1.108 -1.264
H -1.835 -0.907 0.024
H -1.030 -0.790 1.580
H 0.359 1.118 0.711
H -0.435 0.998 -0.836
H 0.428 -1.359 -1.097
H 1.227 -1.237 0.447
H 2.850 -0.809 -1.405